## Calculated geometry of C(=C/[C@@H]1CCNCC[C@@H]2c3ncncc3[C@H]12)/c1ccccc1, C19H21N3 (gas phase, Å, at the energy minimum)

43
C(=C/[C@@H]1CCNCC[C@@H]2c3ncncc3[C@H]12)/c1ccccc1
C 2.1018 0.1625 0.0220
C 1.1817 0.1539 -0.9526
C 0.0136 -0.7889 -1.0895
C -0.2337 -1.1966 -2.5508
C -1.0731 -0.2314 -3.3800
N -0.5024 1.1140 -3.4805
C -1.3164 2.1780 -2.9052
C -1.2235 2.2674 -1.3884
C -1.9125 1.1518 -0.6160
C -1.8028 1.2605 0.8899
N -2.0741 2.1395 1.8382
C -1.7200 1.6620 3.0483
N -1.1675 0.4848 3.3469
C -0.9108 -0.3770 2.3435
C -1.2361 0.0117 1.0619
C -1.2820 -0.3111 -0.4229
C 2.1868 -0.7364 1.1912
C 2.1476 -2.1283 1.0742
C 2.1977 -2.9384 2.2035
C 2.3018 -2.3704 3.4692
C 2.3765 -0.9872 3.5963
C 2.3271 -0.1809 2.4665
H 2.8521 0.9457 -0.0122
H 1.2703 0.8959 -1.7345
H 0.2602 -1.7024 -0.5475
H -0.7495 -2.1617 -2.5561
H 0.7285 -1.3480 -3.0443
H -2.0833 -0.1720 -2.9615
H -1.1859 -0.6595 -4.3787
H -0.3206 1.3310 -4.4478
H -0.9560 3.1197 -3.3204
H -2.3758 2.0834 -3.1899
H -0.1807 2.3521 -1.0853
H -1.7159 3.1937 -1.0796
H -2.9519 1.0772 -0.9490
H -1.9055 2.3186 3.8881
H -0.4477 -1.3183 2.6135
H -2.0481 -1.0618 -0.6393
H 2.0986 -2.5791 0.0924
H 2.1651 -4.0135 2.0937
H 2.3363 -3.0002 4.3467
H 2.4618 -0.5358 4.5746
H 2.3684 0.8955 2.5715

Rotational constants (GHz): 0.453, 0.244, 0.183